Calculated electron affinities of radicals (gas phase, 298.15 K, machine-learned potential, ±2 kJ/mol)

radical,anion,electron affinity (kJ/mol)
[CH2]S(=O)C(=CC=C)C(=O)[Si](C)(C)C,C=CC=C(C(=O)[Si](C)(C)C)S([CH2-])=O,232